Geometry and vibrations, computed (gas phase, Å, at the energy minimum):

**C[C@@]1(OC(F)(F)F)C[C@H](C(F)F)SC(Cl)(Cl)O1, C7H7Cl2F5O2S**

24
C[C@@]1(OC(F)(F)F)C[C@H](C(F)F)SC(Cl)(Cl)O1
C -0.159 -2.241 -0.651
C -0.147 -0.815 -0.145
O 1.169 -0.258 -0.035
C 2.195 -0.982 0.463
F 1.873 -1.694 1.536
F 2.688 -1.832 -0.442
F 3.155 -0.134 0.787
C -0.866 0.113 -1.108
C -1.110 1.529 -0.606
C 0.113 2.430 -0.557
F 0.708 2.403 -1.782
F -0.299 3.704 -0.348
S -2.047 1.499 0.939
C -1.101 0.249 1.839
Cl 0.351 0.969 2.628
Cl -2.176 -0.300 3.133
O -0.767 -0.887 1.133
H 0.319 -2.908 0.059
H 0.353 -2.297 -1.608
H -1.194 -2.548 -0.773
H -0.282 0.143 -2.027
H -1.835 -0.334 -1.326
H -1.794 2.019 -1.303
H 0.853 2.174 0.193

Frequencies (harmonic, cm-1): 47, 59, 74, 82, 85, 123, 157, 190, 197, 219, 250, 254, 262, 276, 323, 333, 361, 387, 413, 417, 437, 445, 508, 542, 555, 579, 592, 641, 675, 725, 777, 794, 801, 841, 895, 938, 974, 999, 1052, 1064, 1097, 1113, 1131, 1169, 1184, 1212, 1243, 1251, 1275, 1304, 1310, 1322, 1388, 1413, 1429, 1441, 1470, 1494, 1512, 3065, 3072, 3078, 3132, 3161, 3170, 3173
Zero-point energy: 394.5 kJ/mol
Entropy at 298.15 K (vibrations below 60 cm^-1 counted as 60): 542.5 J/(mol K)
Rotational constants (GHz): 0.415, 0.348, 0.259

**NCc1ccc(N)o1, C5H8N2O**

16
NCc1ccc(N)o1
N 0.034 -2.565 -1.074
C 1.045 -1.567 -0.719
C 0.549 -0.388 0.037
C 0.741 0.084 1.290
C -0.049 1.279 1.419
C -0.673 1.429 0.224
N -1.624 2.314 -0.261
O -0.332 0.437 -0.632
H -0.669 -2.135 -1.661
H -0.448 -2.866 -0.236
H 1.523 -1.240 -1.644
H 1.814 -2.048 -0.116
H 1.379 -0.358 2.035
H -0.138 1.927 2.272
H -1.680 3.151 0.297
H -1.474 2.545 -1.231

Frequencies (harmonic, cm-1): 76, 126, 168, 217, 270, 320, 400, 446, 609, 648, 665, 727, 742, 774, 832, 875, 912, 974, 1003, 1026, 1101, 1114, 1155, 1250, 1267, 1311, 1371, 1394, 1447, 1483, 1621, 1650, 1669, 1683, 3055, 3107, 3254, 3270, 3497, 3551, 3580, 3656
Zero-point energy: 348.7 kJ/mol
Entropy at 298.15 K (vibrations below 60 cm^-1 counted as 60): 365.7 J/(mol K)
Rotational constants (GHz): 4.507, 1.417, 1.148

**Cc1nc(N)co1, C4H6N2O**

13
Cc1nc(N)co1
C 0.657 -0.206 -2.247
C 0.316 -0.156 -0.807
N -0.352 0.758 -0.179
C -0.382 0.326 1.139
N -0.976 1.125 2.109
C 0.280 -0.849 1.236
O 0.736 -1.168 -0.029
H 1.737 -0.206 -2.382
H 0.234 0.664 -2.738
H 0.259 -1.110 -2.704
H -1.657 1.744 1.700
H -1.373 0.606 2.874
H 0.521 -1.529 2.029

Frequencies (harmonic, cm-1): 89, 193, 222, 286, 343, 442, 621, 633, 666, 687, 740, 768, 951, 1011, 1050, 1071, 1118, 1132, 1254, 1351, 1406, 1426, 1489, 1494, 1622, 1647, 1685, 3059, 3127, 3171, 3308, 3563, 3666
Zero-point energy: 270.9 kJ/mol
Entropy at 298.15 K (vibrations below 60 cm^-1 counted as 60): 337.0 J/(mol K)
Rotational constants (GHz): 7.075, 2.150, 1.669

**FC(F)(F)O/C=C/[C@@H]1C[C@@H]1[C@H]1CO1, C8H9F3O2**

22
FC(F)(F)O/C=C/[C@@H]1C[C@@H]1[C@H]1CO1
F 0.274 2.571 -2.959
C 1.141 2.714 -1.956
F 2.076 1.775 -2.112
F 1.712 3.898 -2.059
O 0.544 2.645 -0.752
C -0.088 1.442 -0.466
C -0.698 1.298 0.703
C -1.424 0.065 1.093
C -0.935 -0.779 2.238
C -0.885 -1.321 0.834
C 0.440 -1.522 0.199
C 0.783 -2.781 -0.458
O 0.443 -1.626 -1.233
H -0.027 0.680 -1.230
H -0.700 2.134 1.393
H -2.502 0.141 1.021
H -1.658 -1.190 2.924
H 0.011 -0.498 2.680
H -1.622 -2.066 0.567
H 1.251 -0.917 0.588
H 0.048 -3.576 -0.484
H 1.818 -3.087 -0.529

Frequencies (harmonic, cm-1): 9, 47, 62, 99, 104, 146, 207, 220, 274, 320, 352, 424, 434, 457, 493, 605, 626, 685, 690, 782, 816, 836, 844, 870, 902, 923, 956, 986, 1005, 1056, 1070, 1104, 1127, 1135, 1160, 1161, 1176, 1211, 1213, 1250, 1259, 1292, 1309, 1323, 1337, 1378, 1415, 1476, 1507, 1540, 1734, 3111, 3141, 3143, 3145, 3167, 3172, 3207, 3216, 3238
Zero-point energy: 430.4 kJ/mol
Entropy at 298.15 K (vibrations below 60 cm^-1 counted as 60): 465.7 J/(mol K)
Rotational constants (GHz): 1.382, 0.431, 0.360

**CC[C@@H]1CC[C@@H](N)[C@@H](S(C)(=O)=O)C1, C9H19NO2S**

32
CC[C@@H]1CC[C@@H](N)[C@@H](S(C)(=O)=O)C1
C 1.822 -1.122 2.957
C 2.178 -0.046 1.939
C 1.270 -0.027 0.714
C 1.786 0.947 -0.341
C 0.908 0.940 -1.585
C -0.559 1.236 -1.271
N -1.442 1.167 -2.437
C -1.103 0.369 -0.125
S -1.510 -1.320 -0.626
C -3.206 -1.212 -1.110
O -0.746 -1.679 -1.793
O -1.444 -2.163 0.536
C -0.162 0.353 1.079
H 1.794 -2.104 2.486
H 2.555 -1.154 3.762
H 0.846 -0.947 3.409
H 3.205 -0.199 1.600
H 2.154 0.941 2.413
H 1.261 -1.034 0.280
H 1.812 1.953 0.094
H 2.813 0.694 -0.611
H 0.968 -0.036 -2.069
H 1.256 1.684 -2.305
H -0.622 2.259 -0.888
H -1.272 1.963 -3.037
H -1.201 0.341 -2.976
H -2.073 0.772 0.177
H -3.809 -0.988 -0.235
H -3.302 -0.442 -1.870
H -3.456 -2.195 -1.503
H -0.566 -0.316 1.836
H -0.156 1.365 1.499

Frequencies (harmonic, cm-1): 55, 72, 80, 123, 182, 204, 210, 228, 239, 263, 279, 292, 328, 337, 353, 377, 428, 453, 462, 479, 523, 587, 632, 693, 769, 776, 805, 848, 887, 917, 938, 959, 982, 987, 993, 1027, 1056, 1068, 1087, 1101, 1127, 1142, 1155, 1167, 1209, 1230, 1248, 1262, 1285, 1300, 1322, 1339, 1348, 1350, 1352, 1358, 1379, 1397, 1401, 1413, 1422, 1426, 1458, 1477, 1480, 1491, 1495, 1502, 1508, 1515, 1657, 2999, 3006, 3012, 3018, 3024, 3037, 3041, 3054, 3056, 3059, 3070, 3098, 3114, 3115, 3124, 3167, 3178, 3484, 3576
Zero-point energy: 744.9 kJ/mol
Entropy at 298.15 K (vibrations below 60 cm^-1 counted as 60): 485.5 J/(mol K)
Rotational constants (GHz): 1.018, 0.588, 0.436